Geometry (calculated, isolated molecules, Å, at the energy minimum)

C=C[C@@H]1N[C@H]1/C=C/c1cocc1[C@H](S)Nc1ccccc1, C17H18N2OS:

Rotational constants (GHz): 0.295, 0.155, 0.114

39
C17H18N2OS
C -2.7974 -4.4436 -0.2045
C 2.3163 -0.5827 -1.1858
C 2.9224 1.4770 -1.7796
H -3.6079 -5.0939 0.0891
H 0.4551 4.3764 2.0244
C 0.7187 1.3440 -0.5249
C 3.5010 -0.6233 -1.8434
C -1.8835 -3.9880 0.7349
C -0.6165 3.0864 0.6151
C -2.6510 -4.0521 -1.5333
H 0.4970 -1.9203 -2.3735
C -1.2984 4.3624 4.0563
C 1.5185 -1.7091 -0.6163
H -1.4656 2.4142 0.6038
H -1.5048 -2.9167 -2.9457
H -0.2886 4.5663 4.3875
C 1.9306 0.8074 -1.1346
C -0.5438 4.0859 1.7182
H -3.3514 -4.3980 -2.2805
C -0.8329 -3.1518 0.3658
H 1.2411 -1.4588 0.4065
C -0.6886 -2.7550 -0.9661
H -1.9788 -4.2839 1.7703
H -2.0774 4.3647 4.8036
C 0.6261 2.5540 0.0408
H -2.5844 3.9262 2.4502
H 1.5964 -4.0446 -0.2156
O 3.8879 0.6240 -2.2117
N 0.3137 -1.8733 -1.3819
N -0.9846 4.4929 0.3727
S 2.5939 -3.2107 -0.5337
H -0.1529 0.6984 -0.5431
H 4.1642 -1.4256 -2.1092
H 1.5017 3.1961 0.0951
H -0.1379 -2.8153 1.1217
H -0.2221 4.9588 -0.1081
C -1.5685 4.1188 2.7745
C -1.6099 -3.2203 -1.9117
H 3.0625 2.5131 -2.0275

C#C[C@@H]1CCC[C@@H]2C[C@@H](C(C)=O)[C@H](Cl)C[C@H]21, C14H19ClO:

Rotational constants (GHz): 0.756, 0.309, 0.238

35
C14H19ClO
C 1.4298 1.8446 0.5182
H -1.2657 -4.3107 -1.1283
H -2.5476 -4.2502 -2.3690
H 1.3271 -0.2899 0.5007
C -0.5756 -0.3417 -1.8937
H 0.6400 1.4198 -1.8752
O -3.1336 -1.9054 -1.6171
C -1.2920 -0.9284 0.4073
H 1.9300 2.9780 2.2781
C 0.6546 0.4255 -1.4244
C -2.0138 -2.3582 -1.5335
H 2.0482 1.2383 2.4846
H 4.9021 1.9383 -0.8438
H -2.3780 -0.8412 0.4334
H 0.8571 2.6715 0.0815
H 1.5463 -0.0740 -1.8005
C -0.6665 0.4367 0.7255
H -0.5509 2.8191 2.1912
C 0.7272 0.5403 0.1090
Cl -0.3040 -0.9068 -3.5814
H 0.0193 -2.1126 -0.8750
C -0.8842 -1.5046 -0.9640
C 1.4440 2.0324 2.0381
H -1.4554 0.2951 -1.9592
H -1.2848 1.2228 0.2743
C 0.0291 1.9853 2.5973
C -1.6686 -3.7507 -1.9740
C 2.7860 1.8973 -0.0299
C -0.6421 0.6691 2.2324
H -1.6608 0.6299 2.6240
H -0.8868 -3.7020 -2.7321
H -0.0914 -0.1534 2.7010
H -1.0017 -1.6391 1.1843
H 0.0500 2.1116 3.6801
C 3.9127 1.9135 -0.4600

COc1nc2ccc(F)cc2[nH]1, C8H7FN2O:

Rotational constants (GHz): 3.290, 0.513, 0.445

19
C8H7FN2O
C 0.8572 1.1831 -0.3928
H -0.9893 -2.0227 -2.3279
F -2.3063 -3.5995 -0.7627
C -1.6633 -2.2104 1.0191
O 1.6134 2.2195 -0.7343
C 2.0059 3.0411 0.3709
H 2.5705 2.4539 1.0902
H -2.2103 -2.8618 1.6834
N 0.4456 0.8596 0.7946
H 1.1281 3.4567 0.8587
H -0.9905 -0.8440 2.5447
H 0.6796 0.4427 -2.3635
C -0.3024 -0.2996 0.5815
H 2.6197 3.8250 -0.0566
C -0.9745 -1.7475 -1.2844
N 0.4526 0.3419 -1.3922
C -1.6407 -2.5071 -0.3401
C -0.3083 -0.6381 -0.7829
C -0.9870 -1.0929 1.4941

CO/C(CS)=N/C[C@@H]1CO1, C6H11NO2S:

Rotational constants (GHz): 1.416, 0.824, 0.613

21
C6H11NO2S
C 2.6686 0.7692 -0.4277
H 2.5855 0.8629 0.6527
H 0.1417 0.2216 2.4076
C -1.3565 0.8934 0.1298
C 0.5423 -0.1957 -0.6771
C -0.1749 -1.3645 -1.2859
C -0.9015 -0.0419 2.5152
O -1.3411 -1.0952 1.6448
H -2.8622 0.3706 1.6347
H 0.6364 -0.8395 -3.4446
S -0.6146 -1.0496 -3.0215
H -1.2923 -0.0982 3.5224
H 2.3521 1.7044 -0.8839
H -1.1053 -1.5625 -0.7654
H -1.9231 0.4710 -0.7060
C -1.8099 0.2338 1.4078
H -1.6269 1.9485 0.1908
H 0.4534 -2.2474 -1.2179
H 3.6849 0.5216 -0.7145
N 0.0758 0.8096 -0.0624
O 1.8675 -0.3121 -0.8988

OCc1cc2nncc(OC(F)(F)F)c2cn1, C9H6F3N3O2:

Rotational constants (GHz): 1.017, 0.249, 0.209

23
C9H6F3N3O2
O -3.6182 -1.6459 2.1360
N -1.4490 -1.3527 0.5173
C -3.6080 -0.5638 1.2355
C 0.3389 0.0862 -0.1601
C -2.2142 -0.2481 0.7618
N 0.0000 2.4981 -0.1009
H 3.0071 1.9110 -1.1651
F 4.4355 0.0074 -0.4612
H -4.0345 0.2964 1.7469
N 1.2057 2.6791 -0.5402
H 0.3603 -2.0838 -0.1022
C 2.0308 1.6300 -0.8072
C 1.6394 0.3277 -0.6288
C -1.7610 1.0296 0.5716
H -3.0049 -2.2970 1.7788
H -2.3744 1.8936 0.7828
C -0.2262 -1.1931 0.0790
C -0.4486 1.2220 0.0911
O 2.3953 -0.7941 -0.8617
F 3.7307 -0.0628 -2.4884
C 3.6731 -0.6719 -1.3098
F 4.1529 -1.8890 -1.4346
H -4.2308 -0.7789 0.3596

CC(C)(C)CNC(=O)c1cccc(S)c1, C12H17NOS:

Rotational constants (GHz): 1.464, 0.213, 0.196

32
C12H17NOS
C 2.0051 2.8341 -2.1628
N 0.6475 0.3779 0.3884
C -0.4205 -3.0130 1.1610
C -1.2724 -3.7277 1.9964
C 0.1162 1.2251 -2.4399
H -0.8479 2.5380 -0.2362
H 0.2583 0.7737 1.2230
H -2.9130 -3.6024 3.3820
H -1.6307 0.1153 1.7060
C -1.5020 -0.9541 1.8012
C -0.5252 -1.6277 1.0696
H 0.7669 0.5066 -2.9377
S -1.1825 -5.4792 2.1688
H -3.1237 -1.1557 3.1914
H -0.4912 3.7291 -1.4816
C -0.0385 3.0581 -0.7509
C 0.4354 -0.9402 0.1449
O 0.9875 -1.5442 -0.7607
C -2.3570 -1.6713 2.6309
H 2.6942 2.1470 -2.6557
H -0.3408 1.8641 -3.1967
H 0.3325 -3.5078 0.5638
H 2.2411 0.4701 -0.8993
H 2.5777 3.4499 -1.4670
H -0.2088 -5.6658 1.2730
H 1.5823 3.4907 -2.9235
C 1.5717 1.1687 -0.3989
C 0.8987 2.0711 -1.4405
H -0.6782 0.6662 -1.9452
C -2.2439 -3.0504 2.7360
H 0.4985 3.6690 -0.0222
H 2.1628 1.7848 0.2823